# Conformers (calculated, isolated molecules, atoms numbered as in the SMILES, hydrogens last, ±0.1 kcal/mol)

## CC(=O)NO

conformer: shape | relative energy (kcal/mol)
1: C1-C2-N4-O5 171°; C2-N4-O5-H10 5°; hydrogen bond O5-H···O3 1.94 Å | 0.00
2: C1-C2-N4-O5 26°; C2-N4-O5-H10 -120° | 2.18

## CCC(=O)NO

1: C1-C2-C3-O4 50°; C2-C3-N5-O6 173°; C3-N5-O6-H13 4°; hydrogen bond O6-H···O4 1.94 Å | 0.00
2: C1-C2-C3-O4 -1°; C2-C3-N5-O6 170°; C3-N5-O6-H13 6°; hydrogen bond O6-H···O4 1.94 Å | 0.59
3: C1-C2-C3-O4 -5°; C2-C3-N5-O6 27°; C3-N5-O6-H13 -120° | 1.98
4: C1-C2-C3-O4 -89°; C2-C3-N5-O6 -26°; C3-N5-O6-H13 120° | 2.86

## CP(C)CC(=O)NO

1: C1-P2-C4-C5 39°; P2-C4-C5-O6 71°; C4-C5-N7-O8 -174°; C5-N7-O8-H18 -4°; hydrogen bond O8-H···O6 1.93 Å | 0.00
2: C1-P2-C4-C5 -59°; P2-C4-C5-O6 75°; C4-C5-N7-O8 168°; C5-N7-O8-H18 8°; hydrogen bond O8-H···O6 1.93 Å | 0.14
3: C1-P2-C4-C5 70°; P2-C4-C5-O6 -110°; C4-C5-N7-O8 -169°; C5-N7-O8-H18 -6°; hydrogen bond O8-H···O6 1.94 Å | 0.37
4: C1-P2-C4-C5 -77°; P2-C4-C5-O6 69°; C4-C5-N7-O8 -174°; C5-N7-O8-H18 -4°; hydrogen bond O8-H···O6 1.94 Å | 1.01